## Computed geometry (gas phase, Å, at the energy minimum)

### O=C(Cc1cnncn1)[C@@H]1CCC[C@@H]2COC[C@H]21, C13H17N3O2

Rotational constants (GHz): 0.704, 0.266, 0.238

35
O=C(Cc1cnncn1)[C@@H]1CCC[C@@H]2COC[C@H]21
H -0.1233 3.6585 0.0657
N 0.0114 1.7981 -2.6281
C 1.7893 3.0774 -1.7571
H -0.6585 0.0889 -0.6351
H -1.3454 -2.2157 2.6076
H 0.5401 -0.7092 2.0485
C 0.1384 1.6128 0.6089
C 0.4057 -0.8663 0.9733
H 1.7357 -0.9514 -0.7360
C -0.2585 -2.2208 0.7628
C -2.4827 -1.1817 1.0846
H 0.4451 1.0948 -4.5254
O 2.0648 -2.4823 0.6231
C -0.3022 2.6853 -0.3853
H 0.8297 -4.1222 0.6285
H -2.0448 -3.2775 1.3909
H -0.4752 -2.3259 -0.3074
O 0.9496 1.8684 1.4694
H -2.7792 -1.3616 0.0476
C 0.8170 1.6735 -3.6919
H -3.3972 -1.1805 1.6788
H -1.6316 0.4360 2.2308
H 2.2266 3.6657 -0.9621
H 0.9660 -3.2856 2.1899
H 2.5541 -0.4885 0.7735
H -1.3544 2.5651 -0.6366
H -2.5002 0.9565 0.7929
N 2.5326 2.9084 -2.8394
C 0.8916 -3.1455 1.1062
C 1.7667 -1.1079 0.3489
C -1.8214 0.1948 1.1812
C -1.5562 -2.3131 1.5385
N 2.0315 2.1840 -3.8437
C 0.5069 2.5244 -1.6373
C -0.4720 0.2431 0.4339

### O=S(=O)(/C(=N\O)c1ccccc1)c1ncncn1, C10H8N4O3S

Rotational constants (GHz): 0.880, 0.250, 0.240

26
O=S(=O)(/C(=N\O)c1ccccc1)c1ncncn1
C -1.2117 0.1932 -2.0866
H -3.6683 -1.6674 -1.2104
H 1.5351 1.8720 2.2788
O 1.2204 -0.5877 -1.7452
N -1.6046 0.7253 -3.2283
H -3.1984 0.7042 -4.5392
N -3.6020 -0.5199 -2.9268
C 0.2021 0.7845 0.2598
H 2.2635 -3.0050 1.9663
C 1.3003 -1.3010 1.1040
C 2.7093 -1.2116 3.0589
C 2.5046 0.1609 3.1501
S 0.4518 0.5961 -1.5194
O 0.8593 1.8505 -2.0513
C -2.8185 0.3161 -3.6042
O -1.3961 2.2430 -0.2569
H 2.9767 0.7298 3.9381
H 0.8346 -1.8631 0.3095
C -3.0722 -0.9800 -1.7947
H -1.9920 2.7995 0.2506
C 2.1058 -1.9386 2.0382
H 3.3411 -1.7128 3.7782
C 1.6979 0.8055 2.2223
N -0.6636 1.5995 0.7322
N -1.8659 -0.6687 -1.3223
C 1.0907 0.0758 1.1982

### C=C[C@@H](N/C=C\CCl)N(C)C, C8H15ClN2

Rotational constants (GHz): 1.535, 0.472, 0.397

26
C=C[C@@H](N/C=C\CCl)N(C)C
H -2.9786 1.2392 -0.4052
H 4.1530 -2.3857 0.6153
C 2.0739 -2.3457 0.0902
H 0.1873 2.2560 0.5133
H 2.0544 -3.4189 -0.0159
H -2.7682 -0.2430 -1.3594
H -0.5442 0.1257 2.1341
C 0.9292 -1.6566 -0.0469
Cl 3.9944 -0.7076 -1.0277
H -2.2643 -0.2698 2.2374
H -0.5760 0.0661 -1.5040
C -0.3737 0.3535 -0.4645
C -2.7710 0.1613 -0.3477
N 0.8351 -0.2805 0.0359
H -0.3643 3.7209 -1.3631
N -1.5114 -0.1400 0.3047
C -0.4815 2.6495 -1.4367
H -0.8480 2.2521 -2.3747
C -0.1842 1.8446 -0.4187
H -0.0147 -2.1613 -0.1984
H -1.7694 1.3702 1.7932
H 3.2786 -0.9535 1.1875
H -3.5782 -0.3119 0.2088
C 3.3648 -1.6799 0.3825
H 1.6772 0.2098 -0.2295
C -1.5201 0.3056 1.6895